Computed reaction enthalpies from bond strengths (gas phase, 298.15 K, bond dissociation enthalpies in kcal/mol, from a machine-learned potential, ±0.5 kcal/mol)

COC(=O)CNC(=O)OCC(F)(F)F + hydrogen, [H][H] -> O=COCC(F)(F)F + COC(=O)CN; broken C-N in COC(=O)CNC(=O)OCC(F)(F)F 103.7, H-H in hydrogen, [H][H] 104.1; formed C-H in O=COCC(F)(F)F 100.3, N-H in COC(=O)CN 100.6; ΔH 207.8 - 200.9 = 6.9 kcal/mol

O=CN1CC(O)CC1=O + hydrogen fluoride, F -> O=CF + O=C1CC(O)CN1; broken C-N in O=CN1CC(O)CC1=O 101.3, F-H in hydrogen fluoride, F 136.3; formed C-F in O=CF 120.5, N-H in O=C1CC(O)CN1 108.4; ΔH 237.6 - 228.9 = 8.7 kcal/mol